**Geometry (computed, gas phase, Å, at the energy minimum)**

50
C17H28N2O2S
S -0.627 2.499 -3.703
H -0.540 -2.189 4.419
C 0.217 -0.997 0.313
H -2.778 1.448 -3.568
H 1.566 -1.645 3.452
C 0.586 0.090 -0.742
H -2.190 -0.603 -2.305
H 1.959 3.397 -2.660
H -0.161 0.973 2.442
C 0.322 1.492 -0.165
C 0.979 -0.702 1.633
H -0.453 4.246 -2.180
H 1.519 0.933 2.916
C -2.021 -0.811 1.572
N 1.140 1.723 1.033
C 0.774 -2.338 -0.220
C -1.750 1.087 -3.526
N -1.231 -1.149 0.397
C 0.717 -1.702 2.766
H 2.887 -1.771 -0.166
H -1.856 0.828 -1.403
C 0.841 0.757 2.078
C -0.068 -0.189 -2.101
C -0.560 -1.495 3.576
C 0.556 2.704 -1.090
O 0.066 -3.322 -0.291
H -0.562 -0.493 4.012
H -1.864 0.233 1.843
H 0.536 0.312 -2.860
C 1.880 2.692 -1.814
C -1.525 0.260 -2.269
H -1.905 -2.751 2.462
H 2.224 -2.115 -1.753
H -3.063 -0.878 1.250
H -1.545 3.043 -1.544
H 0.680 3.525 -0.369
H -0.721 1.548 0.166
H 2.114 1.638 0.759
H 1.666 0.043 -0.892
C -1.848 -1.711 2.796
C 2.202 -2.418 -0.705
H 0.004 -1.257 -2.320
H -2.697 -1.547 3.465
O 2.835 2.023 -1.491
H 0.718 -2.719 2.361
H 2.038 -0.804 1.376
H -1.568 0.494 -4.423
H -1.442 -2.105 0.135
H 2.528 -3.452 -0.642
C -0.575 3.175 -2.021

Structure: CC(=O)[C@@]12NCCCC[C@@H]1CN[C@H]1[C@@H](C=O)CSCCC[C@@H]12

50
C17H28N2O2S
H -1.116 0.664 -0.934
O 2.451 -0.115 -1.647
H 0.994 1.861 -0.474
C 2.619 -2.962 -0.294
H -4.814 1.125 1.018
H 0.886 -3.973 0.535
O -0.426 3.103 -2.037
H -1.810 4.257 1.566
N -0.314 -1.880 -0.616
C -1.716 3.209 1.283
H 1.387 2.309 1.914
H 2.468 0.248 2.332
C 1.410 -0.875 0.848
H 0.184 1.023 -2.952
H 0.254 3.778 0.754
H 2.729 -2.287 1.733
H -3.476 -0.879 1.182
C 0.483 -0.671 -0.373
H 3.511 -1.245 0.568
S -3.294 2.792 0.481
C -0.487 3.052 0.381
C 0.257 1.719 0.330
H -1.463 4.475 -1.008
H 0.766 -2.752 -2.250
H 1.538 -4.697 -0.930
C -0.824 3.572 -1.000
C 1.321 -3.744 -0.441
C -0.543 0.458 -0.025
H 3.423 -3.647 -0.017
C 2.613 -1.840 0.742
H -0.526 -3.701 -1.525
H -3.141 -0.093 -0.347
H -3.645 1.315 2.316
H -1.157 -1.618 -1.111
H -0.461 -0.621 -2.954
C 0.453 -0.033 -2.910
H -1.247 -1.045 1.330
H 2.732 0.800 0.671
N 0.938 1.459 1.595
H 0.739 -1.271 1.612
H 1.087 -0.265 -3.762
H -1.608 2.637 2.202
C 1.973 0.448 1.379
C 1.246 -0.261 -1.645
C 0.294 -3.020 -1.293
C -3.749 1.216 1.234
C -1.507 -0.019 1.086
C -2.998 -0.004 0.733
H -1.324 0.556 1.993
H 2.890 -2.554 -1.269

Structure: CC(=O)[C@@]12NCCCC[C@H]1CN[C@@H]1[C@@H](C=O)CSCCC[C@@H]12